## Isomers of C6H12O3S2 (calculated, isolated molecules, 298.15 K, ±0.2 kcal/mol)

isomer: relative enthalpy (kcal/mol)
- CSCC(=O)C[C@@H](O)[S@@](C)=O: 0.0
- CSCC(=O)C[C@@H](O)[S@](C)=O: 1.1